# Enthalpies of isomers (calculated, isolated molecules, 298.15 K)

## C13H15F (±0.2 kcal/mol)

isomer,enthalpy above the lowest of these (kcal/mol)
Cc1ccc(/C=C\[C@@H]2C[C@@H]2CF)cc1,2.3
Cc1ccc(/C=C/[C@@H]2C[C@@H]2CF)cc1,1.1
Cc1ccc(/C=C\[C@@H]2C[C@H]2CF)cc1,0.9
Cc1ccc(/C=C/[C@@H]2C[C@H]2CF)cc1,0.0

## C8H11NO3 (±0.2 kcal/mol)

isomer,enthalpy above the lowest of these (kcal/mol)
C=C(C)CC(=O)/N=C/C(=O)OC,0.9
C=C(C)CC(=O)/N=C\C(=O)OC,0.0

## C9H14N2O2 (±0.6 kcal/mol)

isomer,enthalpy above the lowest of these (kcal/mol)
NCCOCOCc1ccncc1,38.9
CC(=O)N1C[C@@](O)(C(C)C)[C@@H]1C#N,29.0
CC(=O)Oc1cc(C(C)(C)C)n[nH]1,15.4
CC(=O)Oc1nc(C(C)(C)C)c[nH]1,0.0

## C9H14O (±0.5 kcal/mol)

isomer,enthalpy above the lowest of these (kcal/mol)
C=CCC1=C[C@@H](CCO)C1,48.4
C=C/C=C/[C@@H](CC)OC=C,40.7
C=CCC[C@@H](C=O)C1CC1,37.5
C=C(C)C/C=C/CC(C)=O,20.4
CC(C)(C)C1C=COC=C1,19.1
C=C/C=C/C(=O)C(C)(C)C,16.1
C=CC[C@@H]1CC[C@@H](C)C1=O,6.5
Cc1ccc(C(C)(C)C)o1,0.0

## C14H17N5O3 (±0.3 kcal/mol)

isomer,enthalpy above the lowest of these (kcal/mol)
COC[C@@](C)(/C=C\c1nnc(C#C/C=N/O)c(C)n1)/C=N\O,5.9
COC[C@@](C)(/C=C\c1nnc(C#C/C=N/O)c(C)n1)/C=N/O,4.5
COC[C@@](C)(/C=C/c1nnc(C#C/C=N/O)c(C)n1)/C=N/O,0.6
COC[C@@](C)(/C=C/c1nnc(C#C/C=N\O)c(C)n1)/C=N/O,0.0

## C6H9FOS (±0.4 kcal/mol)

isomer,enthalpy above the lowest of these (kcal/mol)
CC#CC[C@@H](F)[S@](C)=O,43.3
C=C[C@@H](O/C=C\F)SC,32.7
O=C(CC1CC1)SCF,8.5
C=CCC(=O)SCCF,0.0

## C8H17OP (±0.2 kcal/mol)

isomer,enthalpy above the lowest of these (kcal/mol)
CO[C@@H]1CC[C@H](P(C)C)C1,0.8
CO[C@@H]1CC[C@@H](P(C)C)C1,0.0

## C13H13N7O2S (±0.3 kcal/mol)

isomer,enthalpy above the lowest of these (kcal/mol)
C(=N/OCNc1nnns1)/c1cccc(NCc2cnoc2)c1,1.1
C(=N\OCNc1nnns1)/c1cccc(NCc2cnoc2)c1,0.0